# Conformers (computed, gas phase, atoms numbered as in the SMILES, hydrogens last, from a machine-learned potential, ±0.1 kcal/mol)

## C=C(/C=C\C1CCC1)CC#N

| conformer | shape | ΔE (kcal/mol) |
| --- | --- | --- |
| 1 | C1-C2-C3-C4 -44°; C3-C4-C5-C6 -145°; C1-C2-C9-C10 -122° | 0.00 |
| 2 | C1-C2-C3-C4 47°; C3-C4-C5-C6 143°; C1-C2-C9-C10 -117° | 0.09 |
| 3 | C1-C2-C3-C4 180°; C3-C4-C5-C6 156°; C1-C2-C9-C10 -6° | 0.24 |
| 4 | C1-C2-C3-C4 -178°; C3-C4-C5-C6 97°; C1-C2-C9-C10 -104° | 0.58 |

## C[C@H]1Cc2oc(/C=N/O)nc2[C@@H](Oc2ccoc2[N+](=O)[O-])N1

| conformer | shape | ΔE (kcal/mol) |
| --- | --- | --- |
| 1 | O5-C6-C7-N8 1°; C7-N8-O9-H30 -180°; C11-C12-O13-C14 -107°; C12-O13-C14-C15 122°; O17-C18-N19-O20 2° | 0.00 |
| 2 | O5-C6-C7-N8 174°; C7-N8-O9-H30 -180°; C11-C12-O13-C14 58°; C12-O13-C14-C15 -90°; O17-C18-N19-O20 -173° | 1.17 |
| 3 | O5-C6-C7-N8 0°; C7-N8-O9-H30 -180°; C11-C12-O13-C14 -90°; C12-O13-C14-C15 23°; O17-C18-N19-O20 -179° | 2.43 |
| 4 | O5-C6-C7-N8 -1°; C7-N8-O9-H30 -179°; C11-C12-O13-C14 -162°; C12-O13-C14-C15 -9°; O17-C18-N19-O20 3° | 2.45 |